## Conformers (computed, isolated molecules, atoms numbered as in the SMILES, hydrogens last, ±0.004 eV)

### C#CNC(=S)N[C@H]1CO1

{"conformer": "1", "shape": "C2-N3-C4-S5 179°; N3-C4-N6-C7 177°; C4-N6-C7-C8 110°", "delta_e_ev": 0.000}
{"conformer": "2", "shape": "C2-N3-C4-S5 180°; N3-C4-N6-C7 176°; C4-N6-C7-C8 177°", "delta_e_ev": 0.004}
{"conformer": "3", "shape": "C2-N3-C4-S5 2°; N3-C4-N6-C7 28°; C4-N6-C7-C8 -146°; hydrogen bond N3-H···O9 2.13 Å", "delta_e_ev": 0.178}
{"conformer": "4", "shape": "C2-N3-C4-S5 -154°; N3-C4-N6-C7 22°; C4-N6-C7-C8 175°", "delta_e_ev": 0.214}
{"conformer": "5", "shape": "C2-N3-C4-S5 -1°; N3-C4-N6-C7 -179°; C4-N6-C7-C8 97°", "delta_e_ev": 0.253}

### CNc1cn[nH]c1C[C@H](C(=O)O)[C@H](c1ncccn1)C(F)(F)F

{"conformer": "1", "shape": "C1-N2-C3-C4 -90°; N6-C7-C8-C9 -73°; C7-C8-C9-C10 66°; C8-C9-C10-O11 7°; C9-C10-O12-H33 -178°; hydrogen bond N6-H···O11 2.08 Å", "delta_e_ev": 0.000}
{"conformer": "2", "shape": "C1-N2-C3-C4 0°; N6-C7-C8-C9 -58°; C7-C8-C9-C10 85°; C8-C9-C10-O11 -58°; C9-C10-O12-H33 -180°; hydrogen bond N6-H···O11 2.06 Å", "delta_e_ev": 0.040}
{"conformer": "3", "shape": "C1-N2-C3-C4 -94°; N6-C7-C8-C9 -58°; C7-C8-C9-C10 84°; C8-C9-C10-O11 -59°; C9-C10-O12-H33 -180°; hydrogen bond N6-H···O11 2.05 Å", "delta_e_ev": 0.059}
{"conformer": "4", "shape": "C1-N2-C3-C4 52°; N6-C7-C8-C9 -114°; C7-C8-C9-C10 -117°; C8-C9-C10-O11 -125°; C9-C10-O12-H33 4°", "delta_e_ev": 0.125}

### C[C@H](CCC1CC1)C(=O)N=[N+]=[N-]

{"conformer": "1", "shape": "C1-C2-C3-C4 177°; C2-C3-C4-C5 -61°; C3-C4-C5-C6 91°; C1-C2-C8-O9 94°; C2-C8-N10-N11 177°", "delta_e_ev": 0.000}
{"conformer": "2", "shape": "C1-C2-C3-C4 174°; C2-C3-C4-C5 179°; C3-C4-C5-C6 -82°; C1-C2-C8-O9 93°; C2-C8-N10-N11 176°", "delta_e_ev": 0.001}
{"conformer": "3", "shape": "C1-C2-C3-C4 174°; C2-C3-C4-C5 -178°; C3-C4-C5-C6 153°; C1-C2-C8-O9 93°; C2-C8-N10-N11 177°", "delta_e_ev": 0.008}
{"conformer": "4", "shape": "C1-C2-C3-C4 179°; C2-C3-C4-C5 179°; C3-C4-C5-C6 -153°; C1-C2-C8-O9 -114°; C2-C8-N10-N11 180°", "delta_e_ev": 0.014}
{"conformer": "5", "shape": "C1-C2-C3-C4 -64°; C2-C3-C4-C5 -175°; C3-C4-C5-C6 83°; C1-C2-C8-O9 9°; C2-C8-N10-N11 -178°", "delta_e_ev": 0.024}

### CN(C)[C@H]1C[C@H]([N+](=O)[O-])OC1=O

{"conformer": "1", "shape": "C1-N2-C4-C5 160°; C5-C6-N7-O8 -79°", "delta_e_ev": 0.000}
{"conformer": "2", "shape": "C1-N2-C4-C5 56°; C5-C6-N7-O8 -83°", "delta_e_ev": 0.033}
{"conformer": "3", "shape": "C1-N2-C4-C5 -58°; C5-C6-N7-O8 96°", "delta_e_ev": 0.062}
{"conformer": "4", "shape": "C1-N2-C4-C5 74°; C5-C6-N7-O8 -76°", "delta_e_ev": 0.140}

### CCC(F)(F)/C=C/c1ccno1

{"conformer": "1", "shape": "C1-C2-C3-F4 -177°; C2-C3-C6-C7 -120°; C6-C7-C8-C9 177°", "delta_e_ev": 0.000}
{"conformer": "2", "shape": "C1-C2-C3-F4 -58°; C2-C3-C6-C7 -117°; C6-C7-C8-C9 177°", "delta_e_ev": 0.009}
{"conformer": "3", "shape": "C1-C2-C3-F4 62°; C2-C3-C6-C7 -113°; C6-C7-C8-C9 178°", "delta_e_ev": 0.016}
{"conformer": "4", "shape": "C1-C2-C3-F4 -175°; C2-C3-C6-C7 -116°; C6-C7-C8-C9 2°", "delta_e_ev": 0.054}
{"conformer": "5", "shape": "C1-C2-C3-F4 -60°; C2-C3-C6-C7 114°; C6-C7-C8-C9 -3°", "delta_e_ev": 0.062}

### CCC(F)(F)/C=C\c1ccno1

{"conformer": "1", "shape": "C1-C2-C3-F4 175°; C2-C3-C6-C7 -69°; C6-C7-C8-C9 -18°", "delta_e_ev": 0.000}
{"conformer": "2", "shape": "C1-C2-C3-F4 55°; C2-C3-C6-C7 -70°; C6-C7-C8-C9 -16°", "delta_e_ev": 0.002}
{"conformer": "3", "shape": "C1-C2-C3-F4 173°; C2-C3-C6-C7 176°; C6-C7-C8-C9 6°", "delta_e_ev": 0.035}